**Imine formation with methylamine with CN by substituent, computed (gas phase, 298.15 K, ±0.7 kcal/mol)**

substituent,molecule,product,reaction enthalpy (kcal/mol)
nitro,COCC(=O)c1cccc([N+](=O)[O-])c1,CN=C(COC)c1cccc([N+](=O)[O-])c1 + O,-1.1
cyano,COCC(=O)c1cccc(C#N)c1,CN=C(COC)c1cccc(C#N)c1 + O,-0.8
methylsulfonyl,COCC(=O)c1cccc(S(C)(=O)=O)c1,CN=C(COC)c1cccc(S(C)(=O)=O)c1 + O,-0.6
benzyl,COCC(=O)c1cccc(Cc2ccccc2)c1,CN=C(COC)c1cccc(Cc2ccccc2)c1 + O,-0.4
trifluoromethyl,COCC(=O)c1cccc(C(F)(F)F)c1,CN=C(COC)c1cccc(C(F)(F)F)c1 + O,-0.4
methoxycarbonyl,COCC(=O)c1cccc(C(=O)OC)c1,CN=C(COC)c1cccc(C(=O)OC)c1 + O,-0.3
bromo,COCC(=O)c1cccc(Br)c1,CN=C(COC)c1cccc(Br)c1 + O,-0.2
isopropyl,COCC(=O)c1cccc(C(C)C)c1,CN=C(COC)c1cccc(C(C)C)c1 + O,-0.2
chloro,COCC(=O)c1cccc(Cl)c1,CN=C(COC)c1cccc(Cl)c1 + O,-0.2
acetoxy,COCC(=O)c1cccc(OC(C)=O)c1,CN=C(COC)c1cccc(OC(C)=O)c1 + O,-0.2
ethyl,CCc1cccc(C(=O)COC)c1,CCc1cccc(C(COC)=NC)c1 + O,-0.2
H,COCC(=O)c1ccccc1,CN=C(COC)c1ccccc1 + O,-0.2
carboxy,COCC(=O)c1cccc(C(=O)O)c1,CN=C(COC)c1cccc(C(=O)O)c1 + O,-0.1
phenyl,COCC(=O)c1cccc(-c2ccccc2)c1,CN=C(COC)c1cccc(-c2ccccc2)c1 + O,-0.1
dimethylamino,COCC(=O)c1cccc(N(C)C)c1,CN=C(COC)c1cccc(N(C)C)c1 + O,0.0
carbamoyl,COCC(=O)c1cccc(C(N)=O)c1,CN=C(COC)c1cccc(C(N)=O)c1 + O,0.0
amino,COCC(=O)c1cccc(N)c1,CN=C(COC)c1cccc(N)c1 + O,0.0
fluoro,COCC(=O)c1cccc(F)c1,CN=C(COC)c1cccc(F)c1 + O,0.0
ethynyl,C#Cc1cccc(C(=O)COC)c1,C#Cc1cccc(C(COC)=NC)c1 + O,0.1
mercapto,COCC(=O)c1cccc(S)c1,CN=C(COC)c1cccc(S)c1 + O,0.1
hydroxy,COCC(=O)c1cccc(O)c1,CN=C(COC)c1cccc(O)c1 + O,0.3
acetamido,COCC(=O)c1cccc(NC(C)=O)c1,CN=C(COC)c1cccc(NC(C)=O)c1 + O,0.3
hydroxymethyl,COCC(=O)c1cccc(CO)c1,CN=C(COC)c1cccc(CO)c1 + O,0.3
methoxy,COCC(=O)c1cccc(OC)c1,CN=C(COC)c1cccc(OC)c1 + O,0.4
aminomethyl,COCC(=O)c1cccc(CN)c1,CN=C(COC)c1cccc(CN)c1 + O,0.4
tert-butyl,COCC(=O)c1cccc(C(C)(C)C)c1,CN=C(COC)c1cccc(C(C)(C)C)c1 + O,0.5
vinyl,C=Cc1cccc(C(=O)COC)c1,C=Cc1cccc(C(COC)=NC)c1 + O,0.5
cyclopropyl,COCC(=O)c1cccc(C2CC2)c1,CN=C(COC)c1cccc(C2CC2)c1 + O,0.5
methyl,COCC(=O)c1cccc(C)c1,CN=C(COC)c1cccc(C)c1 + O,0.6
methylthio,COCC(=O)c1cccc(SC)c1,CN=C(COC)c1cccc(SC)c1 + O,0.7